Relaxed molecules, calculated positions (Å). Atoms in the order of the SMILES, hydrogens last

**O=C(CF)C(=O)OC(F)(F)F**

Positions:
O1 1.650 1.368 0.321
C2 1.114 0.333 0.592
C3 1.626 -0.669 1.601
F4 2.782 -0.212 2.159
C5 -0.196 -0.108 -0.071
O6 -0.747 -1.133 0.196
O7 -0.617 0.816 -0.973
C8 -1.790 0.559 -1.653
F9 -1.701 -0.545 -2.371
F10 -2.815 0.458 -0.828
F11 -1.984 1.581 -2.458
H12 0.875 -0.822 2.377
H13 1.805 -1.625 1.107

Bonds of each atom but hydrogen, with their lengths:
O1: C2 1.197
C2: O1 1.197, C3 1.511, C5 1.533
C3: C2 1.511, F4 1.363, H12 1.091, H13 1.091
F4: C3 1.363
C5: C2 1.533, O6 1.194, O7 1.358
O6: C5 1.194
O7: C5 1.358, C8 1.380
C8: O7 1.380, F9 1.320, F10 1.320, F11 1.315
F9: C8 1.320
F10: C8 1.320
F11: C8 1.315

Angles: O1–C2–C3 125°, O1–C2–C5 122°, C3–C2–C5 113°, C2–C3–F4 110°, C2–C5–O6 123°, C2–C5–O7 111°, O6–C5–O7 126°, C5–O7–C8 118°, O7–C8–F9 111°, O7–C8–F10 111°, O7–C8–F11 106°, F9–C8–F10 109°, F9–C8–F11 109°, F10–C8–F11 109°

**CC[C@H]1CC[C@H](S(C)(=O)=O)C1=O**

Positions:
C1 -1.135 1.215 -3.212
C2 -0.810 0.006 -2.346
C3 -0.294 0.395 -0.973
C4 -1.265 1.124 -0.043
C5 -0.635 0.980 1.350
C6 -0.029 -0.429 1.347
S7 1.548 -0.415 2.185
C8 2.047 -2.105 2.198
O9 1.315 0.006 3.535
O10 2.457 0.325 1.355
C11 0.133 -0.793 -0.136
O12 0.494 -1.869 -0.540
H13 -1.481 0.905 -4.197
H14 -0.253 1.841 -3.349
H15 -1.914 1.831 -2.764
H16 -0.063 -0.619 -2.833
H17 -1.700 -0.616 -2.221
H18 0.612 1.009 -1.072
H19 -1.412 2.167 -0.314
H20 -2.238 0.626 -0.077
H21 -1.341 1.118 2.163
H22 0.159 1.719 1.467
H23 -0.653 -1.171 1.845
H24 2.057 -2.477 1.179
H25 1.357 -2.666 2.821
H26 3.044 -2.111 2.633

Bonds of each atom but hydrogen, with their lengths:
C1: C2 1.522, H13 1.089, H14 1.090, H15 1.089
C2: C1 1.522, C3 1.517, H16 1.089, H17 1.093
C3: C2 1.517, C4 1.529, C11 1.515, H18 1.099
C4: C3 1.529, C5 1.536, H19 1.088, H20 1.094
C5: C4 1.536, C6 1.534, H21 1.086, H22 1.091
C6: C5 1.534, S7 1.786, C11 1.536, H23 1.090
S7: C6 1.786, C8 1.762, O9 1.433, O10 1.436
C8: S7 1.762, H24 1.085, H25 1.086, H26 1.088
O9: S7 1.433
O10: S7 1.436
C11: C3 1.515, C6 1.536, O12 1.205
O12: C11 1.205

Angles: C1–C2–C3 113°, C2–C3–C4 117°, C2–C3–C11 113°, C4–C3–C11 103°, C3–C4–C5 104°, C4–C5–C6 104°, C5–C6–S7 110°, C5–C6–C11 105°, S7–C6–C11 111°, C6–S7–C8 104°, C6–S7–O9 108°, C6–S7–O10 107°, C8–S7–O9 109°, C8–S7–O10 109°, O9–S7–O10 120°, C3–C11–C6 109°, C3–C11–O12 127°, C6–C11–O12 125°

C6 [C@H]: H23, S7, C11 anticlockwise seen from C5

**O=C=C(CCC(=O)O)c1ccc(F)cc1**

Positions:
O1 -0.309 -3.128 1.382
C2 0.002 -2.195 0.765
C3 0.345 -1.140 0.045
C4 1.801 -0.736 0.043
C5 2.068 0.483 0.918
C6 1.927 0.151 2.379
O7 1.874 -0.960 2.839
O8 1.887 1.259 3.142
C9 -0.692 -0.383 -0.674
C10 -0.341 0.665 -1.529
C11 -1.310 1.388 -2.221
C12 -2.636 1.053 -2.051
F13 -3.579 1.747 -2.714
C14 -3.028 0.023 -1.212
C15 -2.053 -0.685 -0.527
H16 2.411 -1.565 0.399
H17 2.115 -0.531 -0.981
H18 3.085 0.855 0.772
H19 1.396 1.308 0.685
H20 1.819 0.957 4.057
H21 0.696 0.929 -1.670
H22 -1.040 2.199 -2.880
H23 -4.076 -0.210 -1.101
H24 -2.361 -1.485 0.134

Bonds of each atom but hydrogen, with their lengths:
O1: C2 1.161
C2: O1 1.161, C3 1.323
C3: C2 1.323, C4 1.511, C9 1.472
C4: C3 1.511, C5 1.524, H16 1.089, H17 1.091
C5: C4 1.524, C6 1.505, H18 1.093, H19 1.089
C6: C5 1.505, O7 1.204, O8 1.346
O7: C6 1.204
O8: C6 1.346, H20 0.966
C9: C3 1.472, C10 1.397, C15 1.402
C10: C9 1.397, C11 1.393, H21 1.079
C11: C10 1.393, C12 1.378, H22 1.079
C12: C11 1.378, F13 1.346, C14 1.385
F13: C12 1.346
C14: C12 1.385, C15 1.386, H23 1.079
C15: C9 1.402, C14 1.386, H24 1.082

Angles: O1–C2–C3 179°, C2–C3–C4 118°, C2–C3–C9 120°, C4–C3–C9 123°, C3–C4–C5 112°, C4–C5–C6 111°, C5–C6–O7 125°, C5–C6–O8 112°, O7–C6–O8 123°, C3–C9–C10 121°, C3–C9–C15 121°, C10–C9–C15 118°, C9–C10–C11 121°, C10–C11–C12 119°, C11–C12–F13 119°, C11–C12–C14 122°, F13–C12–C14 119°, C12–C14–C15 119°, C9–C15–C14 121°

**COCC(Cc1ccccc1)(OC)OC**

Positions:
C1 0.331 -3.038 -1.194
O2 0.567 -2.146 -0.129
C3 -0.550 -1.324 0.100
C4 -0.190 -0.284 1.149
C5 0.995 0.581 0.705
C6 0.842 1.168 -0.670
C7 -0.024 2.235 -0.916
C8 -0.176 2.748 -2.198
C9 0.540 2.203 -3.260
C10 1.408 1.142 -3.027
C11 1.555 0.630 -1.742
O12 0.224 -0.840 2.369
C13 -0.642 -1.819 2.914
O14 -1.394 0.442 1.294
C15 -1.406 1.407 2.330
H16 -0.514 -3.700 -0.976
H17 1.228 -3.636 -1.323
H18 0.120 -2.495 -2.120
H19 -1.410 -1.911 0.441
H20 -0.846 -0.798 -0.813
H21 1.870 -0.063 0.739
H22 1.140 1.362 1.452
H23 -0.593 2.662 -0.100
H24 -0.852 3.574 -2.370
H25 0.424 2.604 -4.257
H26 1.972 0.715 -3.844
H27 2.225 -0.199 -1.562
H28 -0.556 -2.763 2.374
H29 -0.323 -1.969 3.942
H30 -1.680 -1.485 2.903
H31 -2.418 1.798 2.363
H32 -0.716 2.230 2.131
H33 -1.152 0.965 3.292

Bonds of each atom but hydrogen, with their lengths:
C1: O2 1.409, H16 1.095, H17 1.086, H18 1.094
O2: C1 1.409, C3 1.406
C3: O2 1.406, C4 1.520, H19 1.096, H20 1.094
C4: C3 1.520, C5 1.533, O12 1.403, O14 1.413
C5: C4 1.533, C6 1.503, H21 1.087, H22 1.090
C6: C5 1.503, C7 1.396, C11 1.395
C7: C6 1.396, C8 1.389, H23 1.083
C8: C7 1.389, C9 1.392, H24 1.081
C9: C8 1.392, C10 1.390, H25 1.081
C10: C9 1.390, C11 1.391, H26 1.081
C11: C6 1.395, C10 1.391, H27 1.081
O12: C4 1.403, C13 1.416
C13: O12 1.416, H28 1.091, H29 1.087, H30 1.090
O14: C4 1.413, C15 1.416
C15: O14 1.416, H31 1.085, H32 1.092, H33 1.089

Angles: C1–O2–C3 111°, O2–C3–C4 109°, C3–C4–C5 112°, C3–C4–O12 113°, C3–C4–O14 103°, C5–C4–O12 104°, C5–C4–O14 113°, O12–C4–O14 111°, C4–C5–C6 114°, C5–C6–C7 122°, C5–C6–C11 120°, C7–C6–C11 118°, C6–C7–C8 121°, C7–C8–C9 120°, C8–C9–C10 119°, C9–C10–C11 120°, C6–C11–C10 121°, C4–O12–C13 115°, C4–O14–C15 116°

**S=C(NOc1ccccc1)NC1CCC1**

Positions:
S1 3.564 -0.007 0.480
C2 1.914 0.027 0.611
N3 1.319 -0.638 1.679
O4 0.007 -0.215 1.981
C5 -0.942 -1.200 1.747
C6 -0.665 -2.414 1.137
C7 -1.711 -3.311 0.936
C8 -3.005 -3.001 1.331
C9 -3.260 -1.774 1.938
C10 -2.231 -0.868 2.150
N11 1.063 0.575 -0.257
C12 1.486 1.258 -1.454
C13 0.387 1.623 -2.461
C14 1.183 2.914 -2.763
C15 1.877 2.750 -1.391
H16 1.880 -0.589 2.519
H17 0.343 -2.651 0.834
H18 -1.502 -4.261 0.463
H19 -3.806 -3.706 1.171
H20 -4.262 -1.521 2.253
H21 -2.408 0.086 2.626
H22 0.095 0.631 0.017
H23 2.283 0.678 -1.914
H24 -0.545 1.860 -1.944
H25 0.183 0.926 -3.270
H26 0.616 3.823 -2.938
H27 1.883 2.762 -3.582
H28 2.933 2.985 -1.301
H29 1.318 3.254 -0.603

Bonds of each atom but hydrogen, with their lengths:
S1: C2 1.656
C2: S1 1.656, N3 1.392, N11 1.333
N3: C2 1.392, O4 1.411, H16 1.011
O4: N3 1.411, C5 1.388
C5: O4 1.388, C6 1.387, C10 1.391
C6: C5 1.387, C7 1.393, H17 1.079
C7: C6 1.393, C8 1.388, H18 1.082
C8: C7 1.388, C9 1.392, H19 1.079
C9: C8 1.392, C10 1.387, H20 1.080
C10: C5 1.391, C9 1.387, H21 1.081
N11: C2 1.333, C12 1.442, H22 1.008
C12: N11 1.442, C13 1.535, C15 1.544, H23 1.088
C13: C12 1.535, C14 1.546, H24 1.092, H25 1.087
C14: C13 1.546, C15 1.546, H26 1.086, H27 1.088
C15: C12 1.544, C14 1.546, H28 1.086, H29 1.090

Angles: S1–C2–N3 118°, S1–C2–N11 126°, N3–C2–N11 115°, C2–N3–O4 115°, N3–O4–C5 113°, O4–C5–C6 124°, O4–C5–C10 115°, C6–C5–C10 121°, C5–C6–C7 119°, C6–C7–C8 121°, C7–C8–C9 119°, C8–C9–C10 120°, C5–C10–C9 119°, C2–N11–C12 123°, N11–C12–C13 117°, N11–C12–C15 120°, C13–C12–C15 89°, C12–C13–C14 88°, C13–C14–C15 88°, C12–C15–C14 87°

**CC#CC[C@H](C=O)COC**

Positions:
C1 -2.258 -0.504 3.153
C2 -1.696 0.164 1.983
C3 -1.250 0.726 1.012
C4 -0.668 1.385 -0.155
C5 0.829 1.104 -0.275
C6 1.459 1.914 -1.385
O7 0.915 2.820 -1.963
C8 1.146 -0.363 -0.489
O9 0.614 -0.739 -1.739
C10 0.803 -2.111 -1.996
H11 -2.750 0.213 3.808
H12 -2.993 -1.251 2.855
H13 -1.479 -1.005 3.724
H14 -1.164 1.044 -1.064
H15 -0.823 2.462 -0.097
H16 1.332 1.408 0.650
H17 2.497 1.627 -1.637
H18 0.707 -0.962 0.315
H19 2.233 -0.522 -0.480
H20 0.295 -2.723 -1.247
H21 1.867 -2.369 -1.998
H22 0.384 -2.319 -2.976

Bonds of each atom but hydrogen, with their lengths:
C1: C2 1.460, H11 1.089, H12 1.090, H13 1.088
C2: C1 1.460, C3 1.207
C3: C2 1.207, C4 1.461
C4: C3 1.461, C5 1.528, H14 1.090, H15 1.090
C5: C4 1.528, C6 1.512, C8 1.516, H16 1.096
C6: C5 1.512, O7 1.205, H17 1.106
O7: C6 1.205
C8: C5 1.516, O9 1.410, H18 1.095, H19 1.099
O9: C8 1.410, C10 1.409
C10: O9 1.409, H20 1.093, H21 1.095, H22 1.086

Angles: C1–C2–C3 179°, C2–C3–C4 178°, C3–C4–C5 112°, C4–C5–C6 112°, C4–C5–C8 113°, C6–C5–C8 109°, C5–C6–O7 125°, C5–C8–O9 108°, C8–O9–C10 112°

C5 [C@H]: H16, C6, C8 anticlockwise seen from C4

**CC(=O)NCC=C=CCCl**

Positions:
C1 1.989 3.025 -0.148
C2 1.493 1.925 0.756
O3 2.190 1.435 1.628
N4 0.213 1.515 0.547
C5 -0.328 0.390 1.287
C6 0.185 -0.931 0.772
C7 -0.598 -1.840 0.255
C8 -1.403 -2.726 -0.276
C9 -1.706 -2.751 -1.737
Cl10 -3.436 -2.359 -2.036
H11 1.229 3.388 -0.835
H12 2.338 3.848 0.470
H13 2.839 2.650 -0.715
H14 -0.267 1.826 -0.277
H15 -1.413 0.423 1.225
H16 -0.028 0.513 2.326
H17 1.252 -1.102 0.851
H18 -1.877 -3.476 0.346
H19 -1.118 -2.017 -2.276
H20 -1.551 -3.737 -2.163

Bonds of each atom but hydrogen, with their lengths:
C1: C2 1.508, H11 1.087, H12 1.087, H13 1.088
C2: C1 1.508, O3 1.219, N4 1.360
O3: C2 1.219
N4: C2 1.360, C5 1.451, H14 1.003
C5: N4 1.451, C6 1.508, H15 1.087, H16 1.088
C6: C5 1.508, C7 1.306, H17 1.083
C7: C6 1.306, C8 1.310
C8: C7 1.310, C9 1.492, H18 1.084
C9: C8 1.492, Cl10 1.799, H19 1.084, H20 1.085
Cl10: C9 1.799

Angles: C1–C2–O3 122°, C1–C2–N4 116°, O3–C2–N4 122°, C2–N4–C5 120°, N4–C5–C6 112°, C5–C6–C7 123°, C6–C7–C8 178°, C7–C8–C9 122°, C8–C9–Cl10 111°

**CP(C)[C@H](CF)N=O**

Positions:
C1 0.514 1.724 0.517
P2 0.367 0.550 -0.889
C3 1.970 -0.322 -0.757
C4 -0.773 -0.762 -0.186
C5 -2.181 -0.236 -0.105
F6 -3.048 -1.274 0.199
N7 -0.317 -1.128 1.160
O8 0.367 -2.128 1.189
H9 1.242 2.482 0.228
H10 -0.436 2.231 0.682
H11 0.835 1.254 1.444
H12 2.190 -0.671 0.251
H13 2.749 0.373 -1.071
H14 1.982 -1.171 -1.438
H15 -0.706 -1.626 -0.852
H16 -2.271 0.510 0.684
H17 -2.488 0.191 -1.058

Bonds of each atom but hydrogen, with their lengths:
C1: P2 1.838, H9 1.090, H10 1.089, H11 1.088
P2: C1 1.838, C3 1.830, C4 1.875
C3: P2 1.830, H12 1.089, H13 1.090, H14 1.088
C4: P2 1.875, C5 1.505, N7 1.468, H15 1.093
C5: C4 1.505, F6 1.386, H16 1.090, H17 1.088
F6: C5 1.386
N7: C4 1.468, O8 1.212
O8: N7 1.212

Angles: C1–P2–C3 100°, C1–P2–C4 102°, C3–P2–C4 100°, P2–C4–C5 110°, P2–C4–N7 109°, C5–C4–N7 109°, C4–C5–F6 110°, C4–N7–O8 114°

C4 [C@H]: H15, C5, N7 anticlockwise seen from P2